Computed electron affinities of radicals (gas phase, 298.15 K, machine-learned potential, ±2 kJ/mol)

{"radical": "C=CC(O)CC(=O)[CH]F", "anion": "C=CC(O)CC(=O)[CH-]F", "electron_affinity_kj_per_mol": 220}
{"radical": "C=CC(O)[CH]C(=O)CF", "anion": "C=CC(O)[CH-]C(=O)CF", "electron_affinity_kj_per_mol": 249}
{"radical": "C=CC([O])CC(=O)CF", "anion": "C=CC([O-])CC(=O)CF", "electron_affinity_kj_per_mol": 271}